Computed tautomers (isolated molecules, 298.15 K, ±0.5 kcal/mol):

| tautomer A | tautomer B | ΔH (A to B) (kcal/mol) | ΔG (A to B) (kcal/mol) |
| --- | --- | --- | --- |
| N#Cc1ccc(CC=S)cc1 | N#Cc1ccc(C=CS)cc1 | -4.1 | -4.3 |